**Geometry, calculated (gas phase, Å, at the energy minimum)**

**FC[C@H](Br)C1CC1, C5H8BrF**

15
FC[C@H](Br)C1CC1
Br -0.316 1.381 2.280
H 1.357 -0.626 0.593
H -0.836 -0.966 -1.562
F 0.535 1.638 -1.672
H -0.130 -2.587 0.995
C 0.546 1.901 -0.311
H -1.591 -1.524 0.773
C -0.114 -1.392 -0.882
C -0.251 0.829 0.399
C 0.325 -0.540 0.279
H 0.632 -2.019 -1.345
H -1.287 0.846 0.066
C -0.562 -1.726 0.511
H 1.582 1.898 0.029
H 0.109 2.885 -0.152

Rotational constants (GHz): 2.233, 1.206, 0.817

**FC[C@H](Br)CC(F)F, C4H6BrF3**

14
FC[C@H](Br)CC(F)F
H 0.918 0.956 -0.706
F 0.134 0.101 -2.977
C -0.334 -0.052 0.684
C 0.625 0.093 1.845
H 1.405 -0.665 1.800
F 1.226 1.339 1.763
F -1.429 1.036 -1.762
C -0.576 -0.023 -1.826
H -1.126 0.687 0.751
H -1.175 -0.929 -1.891
H 0.100 0.029 2.795
H 1.078 -0.807 -0.752
C 0.368 0.014 -0.654
Br -1.212 -1.779 0.929

Rotational constants (GHz): 1.395, 0.892, 0.613

**FC[C@H](Br)Cc1ccc(F)cc1, C9H9BrF2**

21
FC[C@H](Br)Cc1ccc(F)cc1
C -1.838 -1.654 -0.256
C -0.978 0.191 1.286
H -0.768 -0.520 2.088
C 1.655 1.834 -0.919
C 0.511 1.634 -0.155
C 1.214 -0.606 0.341
H 3.100 -1.208 -0.530
F -1.377 -2.604 0.650
H -1.056 -1.482 -0.994
C -2.155 -0.388 0.506
H -1.301 1.121 1.753
Br -2.837 0.874 -0.818
H 1.045 -1.555 0.832
H -2.727 -2.052 -0.739
H -2.992 -0.558 1.178
H 1.850 2.774 -1.414
C 0.272 0.415 0.479
H -0.205 2.437 -0.053
F 3.666 0.979 -1.777
C 2.364 -0.426 -0.419
C 2.558 0.794 -1.039

Rotational constants (GHz): 1.053, 0.391, 0.317